## Computed enthalpies of homolysis (gas phase, 298.15 K, ±0.02 eV)

### c1ccc(C2OC2C2CO2)cc1

bond: radicals formed, enthalpy of homolysis (eV)
C-H: [c]1ccc(C2OC2C2CO2)cc1 + [H] (hydrogen atom), 4.954
C-H: [c]1ccccc1C1OC1C1CO1 + [H] (hydrogen atom), 4.952
C-H: [c]1cccc(C2OC2C2CO2)c1 + [H] (hydrogen atom), 4.946
C-C: [c]1ccccc1 (phenyl radical) + [CH]1OC1C1CO1, 4.799
C-H: [CH]1OC1C1OC1c1ccccc1 + [H] (hydrogen atom), 4.552
C-H: c1ccc(C2O[C]2C2CO2)cc1 + [H] (hydrogen atom), 4.505
C-H: c1ccc(C2OC2[C]2CO2)cc1 + [H] (hydrogen atom), 4.496
C-C: [CH]1OC1c1ccccc1 + [CH]1CO1, 4.412
C-H: c1ccc([C]2OC2C2CO2)cc1 + [H] (hydrogen atom), 4.220

### O=C(O)n1nnnc1Cl

O-H: [O]C(=O)n1nnnc1Cl + [H] (hydrogen atom), 4.944
C-O: O=[C]n1nnnc1Cl + [OH] (hydroxyl radical), 4.846
C-Cl: O=C(O)n1[c]nnn1 + [Cl] (chlorine atom), 4.310
C-N: O=[C]O + ClC1=NN=N[N]1, 3.964